## Calculated effects of one substituent (isolated molecules, 298.15 K, machine-learned potential, ±0.02 eV)

### Bond dissociation enthalpy

substituent,molecule,product,bond dissociation enthalpy (eV)
cyano,N#CCOC(=O)OCBr,N#CCOC([O])=O + [CH2]Br,3.842
trifluoromethyl,O=C(OCBr)OCC(F)(F)F,[O]C(=O)OCC(F)(F)F + [CH2]Br,3.819
methylthio,CSCOC(=O)OCBr,CSCOC([O])=O + [CH2]Br,3.759
2-furyl,O=C(OCBr)OCc1ccco1,[O]C(=O)OCc1ccco1 + [CH2]Br,3.782
acetyl,CC(=O)COC(=O)OCBr,CC(=O)COC([O])=O + [CH2]Br,3.813
H,COC(=O)OCBr,COC([O])=O + [CH2]Br,3.769
phenoxy,O=C(OCBr)OCOc1ccccc1,[O]C(=O)OCOc1ccccc1 + [CH2]Br,3.788

substituent,molecule,product,bond dissociation enthalpy (eV)
vinyl,C=Cc1cccc(OCC(N)=O)c1,C=Cc1c[c]ccc1 + NC(=O)C[O],4.391
methoxy,COc1cccc(OCC(N)=O)c1,COc1c[c]ccc1 + NC(=O)C[O],4.380
bromo,NC(=O)COc1cccc(Br)c1,NC(=O)C[O] + Brc1c[c]ccc1,4.366
dimethylamino,CN(C)c1cccc(OCC(N)=O)c1,CN(C)c1c[c]ccc1 + NC(=O)C[O],4.396
methoxycarbonyl,COC(=O)c1cccc(OCC(N)=O)c1,COC(=O)c1c[c]ccc1 + NC(=O)C[O],4.378
carbamoyl,NC(=O)COc1cccc(C(N)=O)c1,NC(=O)C[O] + NC(=O)c1c[c]ccc1,4.397
acetamido,CC(=O)Nc1cccc(OCC(N)=O)c1,CC(=O)Nc1c[c]ccc1 + NC(=O)C[O],4.402
phenyl,NC(=O)COc1cccc(-c2ccccc2)c1,NC(=O)C[O] + [c]1cccc(-c2ccccc2)c1,4.389
tert-butyl,CC(C)(C)c1cccc(OCC(N)=O)c1,CC(C)(C)c1c[c]ccc1 + NC(=O)C[O],4.392
hydroxymethyl,NC(=O)COc1cccc(CO)c1,NC(=O)C[O] + OCc1c[c]ccc1,4.368
methylsulfonyl,CS(=O)(=O)c1cccc(OCC(N)=O)c1,CS(=O)(=O)c1c[c]ccc1 + NC(=O)C[O],4.381
trifluoromethyl,NC(=O)COc1cccc(C(F)(F)F)c1,NC(=O)C[O] + FC(F)(F)c1c[c]ccc1,4.381
carboxy,NC(=O)COc1cccc(C(=O)O)c1,NC(=O)C[O] + O=C(O)c1c[c]ccc1,4.385
isopropyl,CC(C)c1cccc(OCC(N)=O)c1,CC(C)c1c[c]ccc1 + NC(=O)C[O],4.391
methyl,Cc1cccc(OCC(N)=O)c1,Cc1c[c]ccc1 + NC(=O)C[O],4.374
ethynyl,C#Cc1cccc(OCC(N)=O)c1,C#Cc1c[c]ccc1 + NC(=O)C[O],4.375
aminomethyl,NCc1cccc(OCC(N)=O)c1,NCc1c[c]ccc1 + NC(=O)C[O],4.394
nitro,NC(=O)COc1cccc([N+](=O)[O-])c1,NC(=O)C[O] + O=[N+]([O-])c1c[c]ccc1,4.383
chloro,NC(=O)COc1cccc(Cl)c1,NC(=O)C[O] + Clc1c[c]ccc1,4.368
H,NC(=O)COc1ccccc1,NC(=O)C[O] + [c]1ccccc1,4.372

### Deprotonation enthalpy

substituent,molecule,product,deprotonation enthalpy (eV)
carboxymethyl,CC(=O)Cc1ccc(CC(=O)O)[nH]1,CC(=O)Cc1ccc(CC(=O)O)[n-]1,14.993
hydroxymethyl,CC(=O)Cc1ccc(CO)[nH]1,CC(=O)Cc1ccc(CO)[n-]1,14.882
acetoxy,CC(=O)Cc1ccc(OC(C)=O)[nH]1,CC(=O)Cc1ccc(OC(C)=O)[n-]1,14.834
methoxycarbonyl,COC(=O)c1ccc(CC(C)=O)[nH]1,COC(=O)c1ccc(CC(C)=O)[n-]1,14.835
methoxy,COc1ccc(CC(C)=O)[nH]1,COc1ccc(CC(C)=O)[n-]1,15.031
H,CC(=O)Cc1ccc[nH]1,CC(=O)Cc1ccc[n-]1,15.194